Electron affinities of radicals (calculated, isolated molecules, 298.15 K, ±0.02 eV)

radical: anion | electron affinity (eV)
- O=C([CH]Cc1ccccc1)OCS: O=C([CH-]Cc1ccccc1)OCS | 2.126
- O=C(CCc1ccccc1)OC[S]: O=C(CCc1ccccc1)OC[S-] | 2.575
- O=C([CH]Cc1ccccc1)OCc1ccccc1: O=C([CH-]Cc1ccccc1)OCc1ccccc1 | 1.984
- O=C([CH]Cl)OCCO: O=C([CH-]Cl)OCCO | 2.362
- [O]CCOC(=O)CCl: O=C(CCl)OCC[O-] | 2.564